Isomers, computed (isolated molecules, 298.15 K, machine-learned potential, ±3 kJ/mol)

C14H20N4O:

| isomer | enthalpy above the lowest of these (kJ/mol) |
| --- | --- |
| O=C(N[C@]12CCCC[C@@H]1CNCC2)c1ccncn1 | 0.0 |
| O=C(Nc1ccncn1)[C@]12CCCCC[C@H]1CNC2 | 19.0 |
| O=C(N[C@H]1CCC[C@@H]2CCC[C@@H]2N1)c1cnccn1 | 44.0 |
| CCOc1c(Nc2nnc[nH]2)cccc1C(C)(C)C | 130.1 |
| NC(=O)[C@H]1CCC[C@H](/N=N/c2ccccc2)NCC1 | 155.5 |
| c1cnc(/N=N/[C@]23CCCCO[C@@H]2CCCC3)cn1 | 238.8 |

C7H10N2:

| isomer | enthalpy above the lowest of these (kJ/mol) |
| --- | --- |
| CCc1cccc(N)n1 | 0.0 |
| NCc1ccccc1N | 23.0 |
| Cc1ccnc(CN)c1 | 43.1 |
| c1[nH]nc2c1CCCC2 | 65.8 |
| 3-dimethylaminopyridine (CN(C)c1cccnc1) | 103.4 |
| C=Cc1cc(CC)[nH]n1 | 124.1 |
| C=C[C@H](C#N)N/C=C/C | 200.4 |
| C=CCN1C=CNC=C1 | 252.0 |